Bond dissociation enthalpies of CC(C)c1cccc(C(=O)CCN)c1, calculated (gas phase, 298.15 K, ±2 kJ/mol)

| bond | radicals formed | bond dissociation enthalpy (kJ/mol) |
| --- | --- | --- |
| C-H | CC(C)c1c[c]cc(C(=O)CCN)c1 + [H] | 471 |
| C-H | CC(C)c1[c]ccc(C(=O)CCN)c1 + [H] | 469 |
| C-H | CC(C)c1cc[c]c(C(=O)CCN)c1 + [H] | 469 |
| C-H | CC(C)c1[c]c(C(=O)CCN)ccc1 + [H] | 467 |
| C-H | [CH2]C(C)c1cccc(C(=O)CCN)c1 + [H] | 425 |
| C-C | C[CH]C + NCCC(=O)c1c[c]ccc1 | 423 |
| N-H | CC(C)c1cccc(C(=O)CC[NH])c1 + [H] | 422 |
| C-C | CC(C)c1c[c]ccc1 + NCC[C]=O | 413 |
| C-H | CC(C)c1cccc(C(=O)[CH]CN)c1 + [H] | 392 |
| C-H | CC(C)c1cccc(C(=O)C[CH]N)c1 + [H] | 386 |
| C-N | [CH2]CC(=O)c1cccc(C(C)C)c1 + [NH2] | 367 |
| C-H | C[C](C)c1cccc(C(=O)CCN)c1 + [H] | 364 |
| C-C | CC(C)c1cccc([C]=O)c1 + [CH2]CN | 359 |
| C-C | [CH2]C(=O)c1cccc(C(C)C)c1 + [CH2]N | 328 |
| C-C | [CH3] + C[CH]c1cccc(C(=O)CCN)c1 | 322 |